Bond strengths, calculated (isolated molecules, 298.15 K, some bonds left out, ±0.02 eV)

CCOC1CCCCCCC1C(C)(C)C:

bond: radicals formed, bond dissociation enthalpy (eV)
- C-H: [CH2]COC1CCCCCCC1C(C)(C)C + [H] (hydrogen atom), 4.452
- C-H: [CH2]C(C)(C)C1CCCCCCC1OCC + [H] (hydrogen atom), 4.404
- C-H: CCOC1CCCC[CH]CC1C(C)(C)C + [H] (hydrogen atom), 4.199
- C-H: CCOC1CCC[CH]CCC1C(C)(C)C + [H] (hydrogen atom), 4.186
- C-H: CCOC1[CH]CCCCCC1C(C)(C)C + [H] (hydrogen atom), 4.134
- C-H: CCOC1CC[CH]CCCC1C(C)(C)C + [H] (hydrogen atom), 4.090
- C-H: C[CH]OC1CCCCCCC1C(C)(C)C + [H] (hydrogen atom), 4.084
- C-H: CCOC1C[CH]CCCCC1C(C)(C)C + [H] (hydrogen atom), 4.080
- C-H: CCOC1CCCCC[CH]C1C(C)(C)C + [H] (hydrogen atom), 4.056
- C-H: CCOC1CCCCCC[C]1C(C)(C)C + [H] (hydrogen atom), 4.002
- C-H: CCO[C]1CCCCCCC1C(C)(C)C + [H] (hydrogen atom), 3.917
- C-C: [CH3] (methyl radical) + [CH2]OC1CCCCCCC1C(C)(C)C, 3.743
- C-O: [CH2]C (ethyl radical) + CC(C)(C)C1CCCCCCC1[O], 3.649
- C-C: CCOC1CCCCCCC1[C](C)C + [CH3] (methyl radical), 3.639
- C-O: CC[O] + CC(C)(C)C1[CH]CCCCCC1, 3.527
- C-C: CCOC1[CH]CCCCCC1 + C[C](C)C (tert-butyl radical), 3.399

NNc1[nH]nnc1N:

- C-N: NNc1[c]nn[nH]1 + [NH2] (amino radical), 4.795
- C-N: [NH]N + Nc1[c][nH]nn1, 3.954
- N-H: [NH]c1nn[nH]c1NN + [H] (hydrogen atom), 3.626
- N-H: NNC1=C(N)N=N[N]1 + [H] (hydrogen atom), 3.491
- N-H: [NH]Nc1[nH]nnc1N + [H] (hydrogen atom), 3.480
- N-H: N[N]c1[nH]nnc1N + [H] (hydrogen atom), 3.096
- N-N: [NH2] (amino radical) + [NH]c1[nH]nnc1N, 1.836

C#Cc1ccc(Cl)nn1:

- C-C: [C]#C + Clc1cc[c]nn1, 5.833
- C-H: [C]#Cc1ccc(Cl)nn1 + [H] (hydrogen atom), 5.813
- C-H: C#Cc1c[c]c(Cl)nn1 + [H] (hydrogen atom), 4.894
- C-H: C#Cc1[c]cc(Cl)nn1 + [H] (hydrogen atom), 4.880
- C-Cl: C#Cc1cc[c]nn1 + [Cl] (chlorine atom), 4.033

COC1CC(=O)N(OC)C1:

- C-H: [CH2]ON1CC(OC)CC1=O + [H] (hydrogen atom), 4.289
- C-H: COC1[CH]C(=O)N(OC)C1 + [H] (hydrogen atom), 4.186
- C-H: [CH2]OC1CC(=O)N(OC)C1 + [H] (hydrogen atom), 4.168
- C-H: CO[C]1CC(=O)N(OC)C1 + [H] (hydrogen atom), 4.146
- C-H: COC1[CH]N(OC)C(=O)C1 + [H] (hydrogen atom), 4.056
- C-O: C[O] (methoxy radical) + CON1C[CH]CC1=O, 3.693
- C-O: [CH3] (methyl radical) + CON1CC([O])CC1=O, 3.672
- N-O: COC1C[N]C(=O)C1 + C[O] (methoxy radical), 2.583
- C-O: COC1CC(=O)N([O])C1 + [CH3] (methyl radical), 2.482

CCC(=S)OCS(C)=O:

- C-H: [CH2]CC(=S)OCS(C)=O + [H] (hydrogen atom), 4.437
- C-H: [CH2]S(=O)COC(=S)CC + [H] (hydrogen atom), 4.380
- C-H: CCC(=S)O[CH]S(C)=O + [H] (hydrogen atom), 4.275
- C-C: [CH2]C (ethyl radical) + CS(=O)CO[C]=S, 3.940
- C-H: C[CH]C(=S)OCS(C)=O + [H] (hydrogen atom), 3.765
- C-C: [CH3] (methyl radical) + [CH2]C(=S)OCS(C)=O, 3.437
- C-O: CCC([O])=S + [CH2]S(C)=O, 2.626
- C-S: CCC(=S)OC[S]=O + [CH3] (methyl radical), 2.352
- C-S: [CH2]OC(=S)CC + C[S]=O, 2.156

CC(=O)CCC(=O)OOC(C)=O:

- C-H: [CH2]C(=O)OOC(=O)CCC(C)=O + [H] (hydrogen atom), 4.307
- C-H: [CH2]C(=O)CCC(=O)OOC(C)=O + [H] (hydrogen atom), 4.224
- C-H: CC(=O)C[CH]C(=O)OOC(C)=O + [H] (hydrogen atom), 4.170
- C-H: CC(=O)[CH]CC(=O)OOC(C)=O + [H] (hydrogen atom), 4.081
- C-O: CC(=O)CC[C]=O + CC(=O)O[O], 3.746
- C-C: [CH3] (methyl radical) + CC(=O)OOC(=O)CC[C]=O, 3.739
- C-O: CC(=O)CCC(=O)O[O] + C[C]=O (acetyl radical), 3.728
- C-C: C[C]=O (acetyl radical) + [CH2]CC(=O)OOC(C)=O, 3.700
- C-C: [CH2]C(C)=O + [CH2]C(=O)OOC(C)=O, 3.588
- O-O: CC(=O)CCC([O])=O + CC([O])=O, 1.556